# Tautomeric equilibria (computed, isolated molecules, 298.15 K, ±0.6 kcal/mol)

tautomer A,tautomer B,ΔH (A to B) (kcal/mol),ΔG (A to B) (kcal/mol)
Cc1ccc2c(c1)N=CC2=C(O)O,Cc1ccc2c(C(=O)O)c[nH]c2c1,-29.1,-28.5
Cc1ccc2c(c1)N=CC2C(=O)O,Cc1ccc2c(C(=O)O)c[nH]c2c1,-16.8,-16.6
COc1ccc(C(C)=CO)cc1,COc1ccc(C(C)C=O)cc1,-5.4,-5.8
[O-][N+](O)=C1CN(C(F)(F)F)CCO1,O=[N+]([O-])C1CN(C(F)(F)F)CCO1,-15.9,-15.4
C#CC(=O)C(O)OCC(C)(C)C,C#CC(O)C(=O)OCC(C)(C)C,-14.3,-14.0
C#CC(O)=C(O)OCC(C)(C)C,C#CC(O)C(=O)OCC(C)(C)C,-20.5,-20.1
COC=C(O)C=C(O)c1ccccc1,COCC(=O)C=C(O)c1ccccc1,-14.2,-13.9
COCC(O)=CC(=O)c1ccccc1,COCC(=O)C=C(O)c1ccccc1,-0.1,-0.2
COCC(=O)CC(=O)c1ccccc1,COCC(=O)C=C(O)c1ccccc1,-3.0,-2.6
COC=C(O)CC(=O)c1ccccc1,COCC(=O)C=C(O)c1ccccc1,-11.3,-10.7
OCC=C(O)c1cccc(C(F)(F)F)c1,O=C(CCO)c1cccc(C(F)(F)F)c1,-10.6,-10.2
SC(=CCl)OCc1ccco1,S=C(CCl)OCc1ccco1,-12.9,-13.0